Effects of one substituent (calculated, gas phase, 298.15 K, from a machine-learned potential, ±0.02 eV)

Bond dissociation enthalpy:

{"substituent": "vinyl", "molecule": "C=CCNS(=O)(=O)CC=C", "product": "C=CCN[S](=O)=O + [CH2]C=C", "bond_dissociation_enthalpy_ev": 2.615}
{"substituent": "ethynyl", "molecule": "C#CCS(=O)(=O)NCC=C", "product": "C#C[CH2] + C=CCN[S](=O)=O", "bond_dissociation_enthalpy_ev": 2.648}
{"substituent": "cyano", "molecule": "C=CCNS(=O)(=O)CC#N", "product": "C=CCN[S](=O)=O + [CH2]C#N", "bond_dissociation_enthalpy_ev": 2.738}
{"substituent": "phenyl", "molecule": "C=CCNS(=O)(=O)Cc1ccccc1", "product": "C=CCN[S](=O)=O + [CH2]c1ccccc1", "bond_dissociation_enthalpy_ev": 2.764}
{"substituent": "formyl", "molecule": "C=CCNS(=O)(=O)CC=O", "product": "C=CCN[S](=O)=O + [CH2]C=O", "bond_dissociation_enthalpy_ev": 2.820}
{"substituent": "dimethylamino", "molecule": "C=CCNS(=O)(=O)CN(C)C", "product": "C=CCN[S](=O)=O + [CH2]N(C)C", "bond_dissociation_enthalpy_ev": 2.847}
{"substituent": "mercapto", "molecule": "C=CCNS(=O)(=O)CS", "product": "C=CCN[S](=O)=O + [CH2]S", "bond_dissociation_enthalpy_ev": 2.921}
{"substituent": "nitro", "molecule": "C=CCNS(=O)(=O)C[N+](=O)[O-]", "product": "C=CCN[S](=O)=O + [CH2][N+](=O)[O-]", "bond_dissociation_enthalpy_ev": 2.942}
{"substituent": "carboxy", "molecule": "C=CCNS(=O)(=O)CC(=O)O", "product": "C=CCN[S](=O)=O + [CH2]C(=O)O", "bond_dissociation_enthalpy_ev": 2.954}
{"substituent": "chloro", "molecule": "C=CCNS(=O)(=O)CCl", "product": "C=CCN[S](=O)=O + [CH2]Cl", "bond_dissociation_enthalpy_ev": 2.979}
{"substituent": "methoxy", "molecule": "C=CCNS(=O)(=O)COC", "product": "C=CCN[S](=O)=O + [CH2]OC", "bond_dissociation_enthalpy_ev": 3.005}
{"substituent": "acetamido", "molecule": "C=CCNS(=O)(=O)CNC(C)=O", "product": "C=CCN[S](=O)=O + [CH2]NC(C)=O", "bond_dissociation_enthalpy_ev": 3.019}
{"substituent": "hydroxy", "molecule": "C=CCNS(=O)(=O)CO", "product": "C=CCN[S](=O)=O + [CH2]O", "bond_dissociation_enthalpy_ev": 3.081}
{"substituent": "carbamoyl", "molecule": "C=CCNS(=O)(=O)CC(N)=O", "product": "C=CCN[S](=O)=O + [CH2]C(N)=O", "bond_dissociation_enthalpy_ev": 3.104}
{"substituent": "tert-butyl", "molecule": "C=CCNS(=O)(=O)CC(C)(C)C", "product": "C=CCN[S](=O)=O + [CH2]C(C)(C)C", "bond_dissociation_enthalpy_ev": 3.179}
{"substituent": "H", "molecule": "C=CCNS(C)(=O)=O", "product": "C=CCN[S](=O)=O + [CH3]", "bond_dissociation_enthalpy_ev": 3.213}
{"substituent": "isopropyl", "molecule": "C=CCNS(=O)(=O)CC(C)C", "product": "C=CCN[S](=O)=O + [CH2]C(C)C", "bond_dissociation_enthalpy_ev": 3.213}
{"substituent": "methyl", "molecule": "C=CCNS(=O)(=O)CC", "product": "C=CCN[S](=O)=O + [CH2]C", "bond_dissociation_enthalpy_ev": 3.237}
{"substituent": "hydroxymethyl", "molecule": "C=CCNS(=O)(=O)CCO", "product": "C=CCN[S](=O)=O + [CH2]CO", "bond_dissociation_enthalpy_ev": 3.278}
{"substituent": "benzyl", "molecule": "C=CCNS(=O)(=O)CCc1ccccc1", "product": "C=CCN[S](=O)=O + [CH2]Cc1ccccc1", "bond_dissociation_enthalpy_ev": 3.365}

{"substituent": "carbamoyl", "molecule": "CC(CN)CCC(N)=O", "product": "C[C](CN)CCC(N)=O + [H]", "bond_dissociation_enthalpy_ev": 4.124}
{"substituent": "carboxy", "molecule": "CC(CN)CCC(=O)O", "product": "C[C](CN)CCC(=O)O + [H]", "bond_dissociation_enthalpy_ev": 4.159}
{"substituent": "fluoro", "molecule": "CC(CN)CCF", "product": "C[C](CN)CCF + [H]", "bond_dissociation_enthalpy_ev": 4.168}
{"substituent": "methoxy", "molecule": "COCCC(C)CN", "product": "COCC[C](C)CN + [H]", "bond_dissociation_enthalpy_ev": 4.177}
{"substituent": "nitro", "molecule": "CC(CN)CC[N+](=O)[O-]", "product": "C[C](CN)CC[N+](=O)[O-] + [H]", "bond_dissociation_enthalpy_ev": 4.178}
{"substituent": "ethynyl", "molecule": "C#CCCC(C)CN", "product": "C#CCC[C](C)CN + [H]", "bond_dissociation_enthalpy_ev": 4.182}
{"substituent": "cyclopropyl", "molecule": "CC(CN)CCC1CC1", "product": "C[C](CN)CCC1CC1 + [H]", "bond_dissociation_enthalpy_ev": 4.187}
{"substituent": "methylthio", "molecule": "CSCCC(C)CN", "product": "CSCC[C](C)CN + [H]", "bond_dissociation_enthalpy_ev": 4.188}
{"substituent": "cyano", "molecule": "CC(CN)CCC#N", "product": "C[C](CN)CCC#N + [H]", "bond_dissociation_enthalpy_ev": 4.190}
{"substituent": "chloro", "molecule": "CC(CN)CCCl", "product": "C[C](CN)CCCl + [H]", "bond_dissociation_enthalpy_ev": 4.193}
{"substituent": "methyl", "molecule": "CCCC(C)CN", "product": "CCC[C](C)CN + [H]", "bond_dissociation_enthalpy_ev": 4.196}
{"substituent": "methoxycarbonyl", "molecule": "COC(=O)CCC(C)CN", "product": "COC(=O)CC[C](C)CN + [H]", "bond_dissociation_enthalpy_ev": 4.196}
{"substituent": "trifluoromethyl", "molecule": "CC(CN)CCC(F)(F)F", "product": "C[C](CN)CCC(F)(F)F + [H]", "bond_dissociation_enthalpy_ev": 4.202}
{"substituent": "ethyl", "molecule": "CCCCC(C)CN", "product": "CCCC[C](C)CN + [H]", "bond_dissociation_enthalpy_ev": 4.202}
{"substituent": "tert-butyl", "molecule": "CC(CN)CCC(C)(C)C", "product": "C[C](CN)CCC(C)(C)C + [H]", "bond_dissociation_enthalpy_ev": 4.207}
{"substituent": "H", "molecule": "CCC(C)CN", "product": "CC[C](C)CN + [H]", "bond_dissociation_enthalpy_ev": 4.208}
{"substituent": "aminomethyl", "molecule": "CC(CN)CCCN", "product": "C[C](CN)CCCN + [H]", "bond_dissociation_enthalpy_ev": 4.211}
{"substituent": "amino", "molecule": "CC(CN)CCN", "product": "C[C](CN)CCN + [H]", "bond_dissociation_enthalpy_ev": 4.213}
{"substituent": "acetoxy", "molecule": "CC(=O)OCCC(C)CN", "product": "C[C](CN)CCOC(C)=O + [H]", "bond_dissociation_enthalpy_ev": 4.220}
{"substituent": "methylsulfonyl", "molecule": "CC(CN)CCS(C)(=O)=O", "product": "C[C](CN)CCS(C)(=O)=O + [H]", "bond_dissociation_enthalpy_ev": 4.258}

Deprotonation enthalpy:

{"substituent": "nitro", "molecule": "CC(=O)NC[N+](=O)[O-]", "product": "CC(=O)N[CH-][N+](=O)[O-]", "deprotonation_enthalpy_ev": 14.950}
{"substituent": "formyl", "molecule": "CC(=O)NCC=O", "product": "CC(=O)N[CH-]C=O", "deprotonation_enthalpy_ev": 15.207}
{"substituent": "acetyl", "molecule": "CC(=O)CNC(C)=O", "product": "CC(=O)[CH-]NC(C)=O", "deprotonation_enthalpy_ev": 15.325}
{"substituent": "carboxy", "molecule": "CC(=O)NCC(=O)O", "product": "CC(=O)N[CH-]C(=O)O", "deprotonation_enthalpy_ev": 15.493}
{"substituent": "methylsulfonyl", "molecule": "CC(=O)NCS(C)(=O)=O", "product": "CC(=O)N[CH-]S(C)(=O)=O", "deprotonation_enthalpy_ev": 15.562}
{"substituent": "cyano", "molecule": "CC(=O)NCC#N", "product": "CC(=O)N[CH-]C#N", "deprotonation_enthalpy_ev": 15.568}
{"substituent": "methoxycarbonyl", "molecule": "COC(=O)CNC(C)=O", "product": "COC(=O)[CH-]NC(C)=O", "deprotonation_enthalpy_ev": 15.634}
{"substituent": "carbamoyl", "molecule": "CC(=O)NCC(N)=O", "product": "CC(=O)N[CH-]C(N)=O", "deprotonation_enthalpy_ev": 15.808}
{"substituent": "methylsulfinyl", "molecule": "CC(=O)NCS(C)=O", "product": "CC(=O)N[CH-]S(C)=O", "deprotonation_enthalpy_ev": 15.880}